Conformers (computed, gas phase, atoms numbered as in the SMILES, hydrogens last, ±0.004 eV)

CCC(=O)c1cnc(Cc2ccc(/C=N/O)cc2C)nn1

conformer,shape,relative energy (eV)
1,C1-C2-C3-O4 -2°; C2-C3-C5-C6 179°; N7-C8-C9-C10 78°; C8-C9-C10-C11 -86°; C12-C13-C14-N15 0°,0.000
2,C1-C2-C3-O4 1°; C2-C3-C5-C6 -178°; N7-C8-C9-C10 82°; C8-C9-C10-C11 -84°; C12-C13-C14-N15 0°,0.000
3,C1-C2-C3-O4 1°; C2-C3-C5-C6 180°; N7-C8-C9-C10 -79°; C8-C9-C10-C11 -79°; C12-C13-C14-N15 179°,0.004
4,C1-C2-C3-O4 0°; C2-C3-C5-C6 177°; N7-C8-C9-C10 51°; C8-C9-C10-C11 -113°; C12-C13-C14-N15 -1°,0.033
5,C1-C2-C3-O4 -100°; C2-C3-C5-C6 -177°; N7-C8-C9-C10 -82°; C8-C9-C10-C11 84°; C12-C13-C14-N15 179°,0.034

CCC(=O)c1cnc(Cc2ccc(/C=N\O)cc2C)nn1

conformer,shape,relative energy (eV)
1,C1-C2-C3-O4 -1°; C2-C3-C5-C6 -179°; N7-C8-C9-C10 82°; C8-C9-C10-C11 -84°; C12-C13-C14-N15 0°,0.000
2,C1-C2-C3-O4 1°; C2-C3-C5-C6 179°; N7-C8-C9-C10 -77°; C8-C9-C10-C11 87°; C12-C13-C14-N15 3°,0.000
3,C1-C2-C3-O4 1°; C2-C3-C5-C6 -180°; N7-C8-C9-C10 -81°; C8-C9-C10-C11 -80°; C12-C13-C14-N15 179°,0.007
4,C1-C2-C3-O4 1°; C2-C3-C5-C6 -177°; N7-C8-C9-C10 -51°; C8-C9-C10-C11 112°; C12-C13-C14-N15 4°,0.033

C=C[C@H]1CCC[C@H](S(C)(=O)=O)C1

conformer,shape,relative energy (eV)
1,C1-C2-C3-C4 -136°; C6-C7-S8-C9 61°; C2 on C3 axial; S8 on C7 equatorial,0.000
2,C1-C2-C3-C4 10°; C6-C7-S8-C9 62°; C2 on C3 axial; S8 on C7 equatorial,0.016
3,C1-C2-C3-C4 11°; C6-C7-S8-C9 -64°; C2 on C3 axial; S8 on C7 equatorial,0.032
4,C1-C2-C3-C4 120°; C6-C7-S8-C9 62°; C2 on C3 axial; S8 on C7 equatorial,0.036
5,C1-C2-C3-C4 119°; C6-C7-S8-C9 58°,0.189

C=C[C@H]1CCC[C@@H](S(C)(=O)=O)C1

conformer,shape,relative energy (eV)
1,C1-C2-C3-C4 119°; C6-C7-S8-C9 -176°; C2 on C3 equatorial; S8 on C7 equatorial,0.000
2,C1-C2-C3-C4 118°; C6-C7-S8-C9 -62°; C2 on C3 equatorial; S8 on C7 equatorial,0.008
3,C1-C2-C3-C4 119°; C6-C7-S8-C9 65°; C2 on C3 equatorial; S8 on C7 equatorial,0.016
4,C1-C2-C3-C4 -120°; C6-C7-S8-C9 -175°; C2 on C3 equatorial; S8 on C7 equatorial,0.016
5,C1-C2-C3-C4 -121°; C6-C7-S8-C9 -62°; C2 on C3 equatorial; S8 on C7 equatorial,0.019

CP(C)/C=C\OCB(O)O

conformer,shape,relative energy (eV)
1,C1-P2-C4-C5 82°; C4-C5-O6-C7 138°; C5-O6-C7-B8 -88°; O6-C7-B8-O9 -5°; C7-B8-O9-H21 1°,0.000
2,C1-P2-C4-C5 135°; C4-C5-O6-C7 -178°; C5-O6-C7-B8 179°; O6-C7-B8-O9 -2°; C7-B8-O9-H21 1°,0.030
3,C1-P2-C4-C5 -178°; C4-C5-O6-C7 -173°; C5-O6-C7-B8 169°; O6-C7-B8-O9 -8°; C7-B8-O9-H21 0°,0.038